# Bond strengths (computed, isolated molecules, 298.15 K, ±0.03 eV)

## CC(=O)N1CC(Cc2ccccc2)CC1=O

| bond | radicals formed | bond dissociation enthalpy (eV) |
| --- | --- | --- |
| C-H | CC(=O)N1CC(Cc2cc[c]cc2)CC1=O + hydrogen atom, [H] | 4.873 |
| C-H | CC(=O)N1CC(Cc2c[c]ccc2)CC1=O + hydrogen atom, [H] | 4.868 |
| C-H | CC(=O)N1CC(Cc2[c]cccc2)CC1=O + hydrogen atom, [H] | 4.845 |
| C-C | [CH2]C1CC(=O)N(C(C)=O)C1 + phenyl radical, [c]1ccccc1 | 4.506 |
| C-N | acetyl radical, C[C]=O + O=C1CC(Cc2ccccc2)C[N]1 | 4.330 |
| C-H | [CH2]C(=O)N1CC(Cc2ccccc2)CC1=O + hydrogen atom, [H] | 4.238 |
| C-H | CC(=O)N1C[C](Cc2ccccc2)CC1=O + hydrogen atom, [H] | 4.183 |
| C-H | CC(=O)N1[CH]C(Cc2ccccc2)CC1=O + hydrogen atom, [H] | 4.128 |
| C-H | CC(=O)N1CC(Cc2ccccc2)[CH]C1=O + hydrogen atom, [H] | 4.102 |
| C-H | CC(=O)N1CC([CH]c2ccccc2)CC1=O + hydrogen atom, [H] | 3.942 |
| C-C | methyl radical, [CH3] + O=[C]N1CC(Cc2ccccc2)CC1=O | 3.937 |
| C-C | CC(=O)N1C[CH]CC1=O + benzyl radical, [CH2]c1ccccc1 | 3.308 |

## C=CC(OC(F)(F)F)SC=CCOC

| bond | radicals formed | bond dissociation enthalpy (eV) |
| --- | --- | --- |
| C-F | C=CC(O[C](F)F)SC=CCOC + fluorine atom, [F] | 5.552 |
| C-H | [CH]=CC(OC(F)(F)F)SC=CCOC + hydrogen atom, [H] | 4.872 |
| C-H | C=[C]C(OC(F)(F)F)SC=CCOC + hydrogen atom, [H] | 4.811 |
| C-H | C=CC(OC(F)(F)F)SC=[C]COC + hydrogen atom, [H] | 4.726 |
| C-H | C=CC(OC(F)(F)F)S[C]=CCOC + hydrogen atom, [H] | 4.522 |
| C-O | C=CC([O])SC=CCOC + F[C](F)F | 4.243 |
| C-C | [CH]=CSC(C=C)OC(F)(F)F + [CH2]OC | 4.232 |
| C-H | [CH2]OCC=CSC(C=C)OC(F)(F)F + hydrogen atom, [H] | 4.178 |
| C-C | vinyl radical, [CH]=C + COCC=CS[CH]OC(F)(F)F | 4.158 |
| C-S | C=CC([S])OC(F)(F)F + [CH]=CCOC | 3.764 |
| C-H | C=C[C](OC(F)(F)F)SC=CCOC + hydrogen atom, [H] | 3.751 |
| C-O | C=CC(OC(F)(F)F)SC=CC[O] + methyl radical, [CH3] | 3.640 |
| C-O | C=C[CH]SC=CCOC + [O]C(F)(F)F | 3.423 |
| C-H | C=CC(OC(F)(F)F)SC=C[CH]OC + hydrogen atom, [H] | 3.415 |
| C-O | [CH2]C=CSC(C=C)OC(F)(F)F + methoxy radical, C[O] | 2.947 |
| C-S | C=C[CH]OC(F)(F)F + COCC=C[S] | 2.168 |

## Nc1ccc(-c2ccc(-c3ccco3)o2)cc1

| bond | radicals formed | bond dissociation enthalpy (eV) |
| --- | --- | --- |
| C-C | Nc1ccc(-c2cc[c]o2)cc1 + [c]1ccco1 | 5.887 |
| C-C | Nc1cc[c]cc1 + [c]1ccc(-c2ccco2)o1 | 5.624 |
| C-H | Nc1ccc(-c2ccc(-c3[c]cco3)o2)cc1 + hydrogen atom, [H] | 5.232 |
| C-H | Nc1ccc(-c2c[c]c(-c3ccco3)o2)cc1 + hydrogen atom, [H] | 5.231 |
| C-H | Nc1ccc(-c2ccc(-c3cc[c]o3)o2)cc1 + hydrogen atom, [H] | 5.210 |
| C-H | Nc1ccc(-c2ccc(-c3c[c]co3)o2)cc1 + hydrogen atom, [H] | 5.198 |
| C-H | Nc1ccc(-c2[c]cc(-c3ccco3)o2)cc1 + hydrogen atom, [H] | 5.188 |
| C-H | Nc1[c]cc(-c2ccc(-c3ccco3)o2)cc1 + hydrogen atom, [H] | 4.911 |
| C-H | Nc1c[c]c(-c2ccc(-c3ccco3)o2)cc1 + hydrogen atom, [H] | 4.884 |
| C-N | amino radical, [NH2] + [c]1ccc(-c2ccc(-c3ccco3)o2)cc1 | 4.536 |
| N-H | [NH]c1ccc(-c2ccc(-c3ccco3)o2)cc1 + hydrogen atom, [H] | 3.810 |